**Computed conformers (isolated molecules, atoms numbered as in the SMILES, hydrogens last, machine-learned potential, ±0.004 eV)**

COC/C(=N/Cc1ccco1)OC:

| conformer | shape | relative energy (eV) |
| --- | --- | --- |
| 1 | C1-O2-C3-C4 66°; O2-C3-C4-N5 -115°; C4-N5-C6-C7 179°; N5-C6-C7-C8 -1°; C3-C4-O12-C13 13° | 0.000 |
| 2 | C1-O2-C3-C4 65°; O2-C3-C4-N5 -116°; C4-N5-C6-C7 -98°; N5-C6-C7-C8 -114°; C3-C4-O12-C13 18° | 0.016 |
| 3 | C1-O2-C3-C4 -66°; O2-C3-C4-N5 120°; C4-N5-C6-C7 -96°; N5-C6-C7-C8 -113°; C3-C4-O12-C13 -23° | 0.034 |
| 4 | C1-O2-C3-C4 66°; O2-C3-C4-N5 -119°; C4-N5-C6-C7 80°; N5-C6-C7-C8 -101°; C3-C4-O12-C13 18° | 0.035 |
| 5 | C1-O2-C3-C4 179°; O2-C3-C4-N5 -118°; C4-N5-C6-C7 178°; N5-C6-C7-C8 2°; C3-C4-O12-C13 2° | 0.058 |

COC/C(=N\Cc1ccco1)OC:

| conformer | shape | relative energy (eV) |
| --- | --- | --- |
| 1 | C1-O2-C3-C4 64°; O2-C3-C4-N5 56°; C4-N5-C6-C7 -107°; N5-C6-C7-C8 111°; C3-C4-O12-C13 -179° | 0.000 |
| 2 | C1-O2-C3-C4 -64°; O2-C3-C4-N5 -51°; C4-N5-C6-C7 -154°; N5-C6-C7-C8 -2°; C3-C4-O12-C13 177° | 0.016 |
| 3 | C1-O2-C3-C4 -66°; O2-C3-C4-N5 -43°; C4-N5-C6-C7 -65°; N5-C6-C7-C8 111°; C3-C4-O12-C13 176° | 0.030 |
| 4 | C1-O2-C3-C4 177°; O2-C3-C4-N5 -49°; C4-N5-C6-C7 -56°; N5-C6-C7-C8 128°; C3-C4-O12-C13 177° | 0.056 |
| 5 | C1-O2-C3-C4 -179°; O2-C3-C4-N5 59°; C4-N5-C6-C7 -109°; N5-C6-C7-C8 15°; C3-C4-O12-C13 -179° | 0.071 |

c1cnnc(CSc2cc3nscc3cn2)c1:

| conformer | shape | relative energy (eV) |
| --- | --- | --- |
| 1 | N4-C5-C6-S7 91°; C5-C6-S7-C8 78°; C6-S7-C8-C9 -154° | 0.000 |
| 2 | N4-C5-C6-S7 93°; C5-C6-S7-C8 81°; C6-S7-C8-C9 -157° | 0.000 |
| 3 | N4-C5-C6-S7 -113°; C5-C6-S7-C8 -100°; C6-S7-C8-C9 -170° | 0.011 |
| 4 | N4-C5-C6-S7 -107°; C5-C6-S7-C8 69°; C6-S7-C8-C9 -131° | 0.026 |

O/N=C/[C@H]1CCSCS1:

| conformer | shape | relative energy (eV) |
| --- | --- | --- |
| 1 | H10-O1-N2-C3 -180°; N2-C3-C4-C5 -3°; C3 on C4 axial | 0.000 |
| 2 | H10-O1-N2-C3 -179°; N2-C3-C4-C5 117°; C3 on C4 equatorial | 0.019 |
| 3 | H10-O1-N2-C3 179°; N2-C3-C4-C5 -4°; C3 on C4 equatorial | 0.021 |
| 4 | H10-O1-N2-C3 -180°; N2-C3-C4-C5 109°; C3 on C4 axial | 0.059 |
| 5 | H10-O1-N2-C3 -179°; N2-C3-C4-C5 -9° | 0.146 |